Vibrations, calculated (isolated molecules, harmonic)

COC(=O)/C=C\N(C)C[S@](C)=O, C7H13NO3S

Frequencies (harmonic, cm-1): 24, 54, 72, 84, 91, 144, 157, 166, 181, 209, 220, 242, 302, 323, 349, 374, 407, 451, 480, 655, 678, 702, 742, 766, 810, 849, 909, 956, 961, 984, 993, 1043, 1096, 1114, 1157, 1170, 1185, 1215, 1226, 1274, 1281, 1326, 1339, 1439, 1455, 1464, 1465, 1474, 1475, 1488, 1496, 1509, 1517, 1541, 1665, 1740, 3043, 3045, 3058, 3061, 3115, 3140, 3145, 3149, 3168, 3169, 3175, 3187, 3215
Zero-point energy: 127.5 kcal/mol
Entropy at 298.15 K (vibrations below 60 cm^-1 counted as 60): 502.1 J/(mol K)
Rotational constants (GHz): 1.197, 0.549, 0.405

COC(=O)/C=C/N(C)Cc1ccc(Cl)cc1, C12H14ClNO2

Frequencies (harmonic, cm-1): 16, 21, 43, 74, 95, 104, 137, 152, 173, 178, 223, 258, 278, 302, 304, 345, 375, 399, 414, 430, 484, 519, 588, 641, 671, 720, 747, 748, 813, 815, 839, 846, 885, 959, 971, 986, 996, 1009, 1034, 1065, 1110, 1120, 1126, 1146, 1185, 1192, 1199, 1221, 1223, 1237, 1277, 1303, 1328, 1332, 1382, 1389, 1440, 1446, 1467, 1482, 1488, 1494, 1494, 1510, 1527, 1532, 1623, 1647, 1676, 1757, 3014, 3038, 3062, 3089, 3092, 3138, 3141, 3173, 3174, 3176, 3179, 3212, 3212, 3229
Zero-point energy: 151.5 kcal/mol
Entropy at 298.15 K (vibrations below 60 cm^-1 counted as 60): 541.1 J/(mol K)
Rotational constants (GHz): 0.946, 0.168, 0.152

COC(=O)CN(C)/C=C/C(C)C, C9H17NO2

Frequencies (harmonic, cm-1): 27, 34, 46, 98, 125, 139, 149, 167, 209, 231, 237, 258, 277, 296, 351, 357, 399, 408, 487, 501, 582, 593, 711, 817, 860, 898, 904, 927, 955, 970, 974, 1005, 1032, 1111, 1137, 1151, 1164, 1185, 1205, 1215, 1226, 1238, 1263, 1321, 1334, 1343, 1395, 1398, 1405, 1414, 1417, 1452, 1467, 1479, 1492, 1493, 1496, 1497, 1507, 1509, 1515, 1527, 1716, 1808, 3011, 3020, 3024, 3027, 3052, 3066, 3087, 3094, 3100, 3100, 3114, 3117, 3122, 3145, 3149, 3157, 3180
Zero-point energy: 159.3 kcal/mol
Entropy at 298.15 K (vibrations below 60 cm^-1 counted as 60): 502.0 J/(mol K)
Rotational constants (GHz): 1.697, 0.394, 0.355

COC(=O)CN(C)/C=C\C(C)C, C9H17NO2

Frequencies (harmonic, cm-1): 25, 37, 52, 77, 140, 146, 161, 174, 190, 235, 238, 252, 264, 315, 344, 353, 386, 439, 479, 560, 589, 711, 720, 748, 805, 895, 910, 929, 954, 961, 972, 1005, 1032, 1093, 1141, 1149, 1158, 1186, 1191, 1198, 1217, 1240, 1289, 1333, 1334, 1356, 1391, 1398, 1416, 1422, 1450, 1466, 1478, 1484, 1491, 1492, 1496, 1497, 1508, 1509, 1516, 1535, 1707, 1806, 3020, 3023, 3026, 3049, 3063, 3081, 3090, 3097, 3104, 3109, 3115, 3120, 3126, 3135, 3145, 3170, 3181
Zero-point energy: 159.7 kcal/mol
Entropy at 298.15 K (vibrations below 60 cm^-1 counted as 60): 499.5 J/(mol K)
Rotational constants (GHz): 0.965, 0.769, 0.521